Acidities, computed (gas phase, 298.15 K, machine-learned potential, ±2 kJ/mol)

COc1ncccc1O

ion formed: atom, deprotonation enthalpy (kJ/mol)
COc1ncccc1[O-]: O, 1458

COc1ncccc1S

COc1ncccc1[S-]: S, 1422